**Enthalpies of homolysis of CN(C)C=CC(O)c1cccs1 (calculated, gas phase, 298.15 K, machine-learned potential, ±0.5 kcal/mol)**

bond: radicals formed, enthalpy of homolysis (kcal/mol)
C-H: CN(C)C=CC(O)c1cc[c]s1 + [H], 117.3
C-H: CN(C)C=CC(O)c1[c]ccs1 + [H], 115.4
C-H: CN(C)C=CC(O)c1c[c]cs1 + [H], 115.1
C-H: CN(C)C=[C]C(O)c1cccs1 + [H], 111.7
C-H: CN(C)[C]=CC(O)c1cccs1 + [H], 105.6
O-H: CN(C)C=CC([O])c1cccs1 + [H], 103.7
C-N: C[N]C + [CH]=CC(O)c1cccs1, 97.1
C-H: [CH2]N(C)C=CC(O)c1cccs1 + [H], 91.1
C-C: CN(C)C=C[CH]O + [c]1cccs1, 87.4
C-C: [CH]=CN(C)C + O[CH]c1cccs1, 86.1
C-O: CN(C)C=C[CH]c1cccs1 + [OH], 71.2
C-H: CN(C)C=C[C](O)c1cccs1 + [H], 70.1
C-N: [CH3] + C[N]C=CC(O)c1cccs1, 67.3